# Bonds broken and formed, calculated (gas phase, 298.15 K, bond dissociation enthalpies in kcal/mol, machine-learned potential, ±0.6 kcal/mol)

CC(C)(C)c1nc(C(=O)O)co1 + ClCl → CC(C)(Cl)c1nc(C(=O)O)co1 + CCl
Broken: C-C in CC(C)(C)c1nc(C(=O)O)co1 75.2, Cl-Cl in ClCl 57.8
Formed: C-Cl in CC(C)(Cl)c1nc(C(=O)O)co1 68.4, C-Cl in CCl 83.6
ΔH = 133.0 - 152.0 = -19.0 kcal/mol

C=Cc1cc(C=O)on1 + ClCl → C=Cc1cc(Cl)on1 + O=CCl
Broken: C-C in C=Cc1cc(C=O)on1 102.2, Cl-Cl in ClCl 57.8
Formed: C-Cl in C=Cc1cc(Cl)on1 99.5, C-Cl in O=CCl 82.9
ΔH = 160.0 - 182.4 = -22.4 kcal/mol